**Bonds broken and formed, computed (isolated molecules, 298.15 K, bond dissociation enthalpies in kJ/mol, ±2 kJ/mol)**

COC(=O)CC(=O)OCC(C)=O + hydrogen sulfide (S) → COC(=O)CS + CC(=O)COC=O
Broken: C-C in COC(=O)CC(=O)OCC(C)=O 372.5, S-H in hydrogen sulfide (S) 380.5
Formed: C-S in COC(=O)CS 288.7, C-H in CC(=O)COC=O 419.6
ΔH = 753.0 - 708.3 = 44.7 kJ/mol